**Effects of one substituent (computed, gas phase, 298.15 K, ±0.5 kcal/mol)**

Deprotonation enthalpy:

substituent: molecule; product; deprotonation enthalpy (kcal/mol)
- trifluoromethoxy: COC(O)(C[N+](=O)[O-])OC(F)(F)F; COC(O)([CH-][N+](=O)[O-])OC(F)(F)F; 330.0
- 4-fluorophenyl: COC(O)(C[N+](=O)[O-])c1ccc(F)cc1; COC(O)([CH-][N+](=O)[O-])c1ccc(F)cc1; 341.0
- ethyl: CCC(O)(C[N+](=O)[O-])OC; CCC(O)([CH-][N+](=O)[O-])OC; 341.0
- ethynyl: C#CC(O)(C[N+](=O)[O-])OC; C#CC(O)([CH-][N+](=O)[O-])OC; 341.5
- H: COC(O)C[N+](=O)[O-]; COC(O)[CH-][N+](=O)[O-]; 342.7

Proton affinity:

substituent: molecule; product; proton affinity (kcal/mol)
- silyl: OCC(O)C[SiH3]; OCC([OH2+])C[SiH3]; 196.4
- ethyl: CCCC(O)CO; CCCC([OH2+])CO; 196.8
- 4-chlorophenyl: OCC(O)Cc1ccc(Cl)cc1; OCC([OH2+])Cc1ccc(Cl)cc1; 198.6
- vinyl: C=CCC(O)CO; C=CCC([OH2+])CO; 198.8
- propargyl: C#CCCC(O)CO; C#CCCC([OH2+])CO; 204.3

- nitro: C=CC(OC(=O)C[N+](=O)[O-])C1CCC1; C=CC([OH+]C(=O)C[N+](=O)[O-])C1CCC1; 184.4
- ethyl: C=CC(OC(=O)CCC)C1CCC1; C=CC([OH+]C(=O)CCC)C1CCC1; 189.4
- phenoxy: C=CC(OC(=O)COc1ccccc1)C1CCC1; C=CC([OH+]C(=O)COc1ccccc1)C1CCC1; 192.0
- 4-methylphenyl: C=CC(OC(=O)Cc1ccc(C)cc1)C1CCC1; C=CC([OH+]C(=O)Cc1ccc(C)cc1)C1CCC1; 194.7
- benzyl: C=CC(OC(=O)CCc1ccccc1)C1CCC1; C=CC([OH+]C(=O)CCc1ccccc1)C1CCC1; 195.8